Calculated tautomers (gas phase, 298.15 K, ±1.9 to 4 kJ/mol)

tautomer A: tautomer B; ΔH (A to B) (kJ/mol); ΔG (A to B) (kJ/mol)
- CNc1cccc(SC)c1OC(=O)C1CCCC(N(C)C)C1C: CNc1cccc(SC)c1OC(O)=C1CCCC(N(C)C)C1C; 100.8; 102.5
- O=S(=O)(Nc1nnn[nH]1)C1CCc2cnccc2C1: O=S(=O)(N=c1nn[nH][nH]1)C1CCc2cnccc2C1; 88.1; 89.3
- O=S(=O)(Nc1nnn[nH]1)C1CCc2cnccc2C1: O=S(=O)(N=c1[nH]nn[nH]1)C1CCc2cnccc2C1; 1.1; 2.3
- O=S(=O)(Nc1nnn[nH]1)C1CCc2cnccc2C1: O=S(=O)(Nc1nn[nH]n1)C1CCc2cnccc2C1; 3.3; 2.4
- N#CCOC(=O)C(N)[N+](=O)[O-]: N#CCOC(=O)C(N)=[N+]([O-])O; 25.4; 29.0
- N#CCOC(=O)C(N)[N+](=O)[O-]: N#CCOC(O)C(=N)[N+](=O)[O-]; 91.1; 90.9
- N#CCOC(=O)C(N)[N+](=O)[O-]: N#CCOC(O)=C(N)[N+](=O)[O-]; 61.3; 64.5
- C#CC1CC(C=O)OC1=O: C#CC1CC(=CO)OC1=O; 21.8; 22.5
- C#CC1CC(C=O)OC1=O: C#CC1=C(O)OC(C=O)C1; 63.3; 62.0
- C#CC1CC(C=O)OC1=O: C#CC1=C(O)OC(=CO)C1; 87.2; 86.8